# Conformers (calculated, gas phase, atoms numbered as in the SMILES, hydrogens last, ±0.1 kcal/mol)

## CC(C)C(=O)/C=C\[C@H](O)Br

conformer: shape | ΔE (kcal/mol)
1: C1-C2-C4-O5 102°; C2-C4-C6-C7 175°; C6-C7-C8-O9 26°; C7-C8-O9-H21 -39°; hydrogen bond O9-H···O5 1.66 Å | 0.00
2: C1-C2-C4-O5 18°; C2-C4-C6-C7 177°; C6-C7-C8-O9 -147°; C7-C8-O9-H21 177° | 2.94
3: C1-C2-C4-O5 -116°; C2-C4-C6-C7 174°; C6-C7-C8-O9 -147°; C7-C8-O9-H21 178° | 3.92
4: C1-C2-C4-O5 120°; C2-C4-C6-C7 179°; C6-C7-C8-O9 -149°; C7-C8-O9-H21 177° | 3.92

## CCS(=O)(=O)[C@H]1CCCOC1

1: C1-C2-S3-O4 61°; C2-S3-C6-C7 64°; S3 on C6 equatorial | 0.00
2: C1-C2-S3-O4 66°; C2-S3-C6-C7 -62°; S3 on C6 equatorial | 0.47
3: C1-C2-S3-O4 -54°; C2-S3-C6-C7 148°; S3 on C6 equatorial | 1.11
4: C1-C2-S3-O4 -63°; C2-S3-C6-C7 -68° | 3.71
5: C1-C2-S3-O4 -178°; C2-S3-C6-C7 -179° | 4.27

## COC(=O)[C@H]1C=CCC[C@@H]1[S@](C)=O

1: C1-O2-C3-O4 0°; O2-C3-C5-C6 72°; C9-C10-S11-C12 77° | 0.00
2: C1-O2-C3-O4 2°; O2-C3-C5-C6 62°; C9-C10-S11-C12 155° | 0.76
3: C1-O2-C3-O4 -5°; O2-C3-C5-C6 93°; C9-C10-S11-C12 -52° | 1.23
4: C1-O2-C3-O4 -2°; O2-C3-C5-C6 159°; C9-C10-S11-C12 155° | 1.60

## COC(=O)[C@H]1C=CCC[C@@H]1[S@@](C)=O

1: C1-O2-C3-O4 2°; O2-C3-C5-C6 79°; C9-C10-S11-C12 178° | 0.00
2: C1-O2-C3-O4 1°; O2-C3-C5-C6 61°; C9-C10-S11-C12 77° | 0.47
3: C1-O2-C3-O4 -4°; O2-C3-C5-C6 87°; C9-C10-S11-C12 91° | 0.66
4: C1-O2-C3-O4 7°; O2-C3-C5-C6 -90°; C9-C10-S11-C12 84° | 1.92